**Computed heats of reaction (gas phase, 298.15 K, from a machine-learned potential, ±0.8 kcal/mol)**

reaction: type; reaction enthalpy (kcal/mol)
- CC(=O)Nc1nc(S)cs1 + ClCl ⇌ O=C(CCl)Nc1nc(S)cs1 + Cl: chlorination of a saturated carbon; -25.8
- CC(=O)Nc1nc(S)cs1 + ClCl ⇌ CC(=O)Nc1nc(S)c(Cl)s1 + Cl: chlorination of the aromatic ring; -25.5
- CC(=O)Oc1csc(-c2ccccc2)n1 + O[N+](=O)[O-] ⇌ CC(=O)Oc1csc(-c2ccc([N+](=O)[O-])cc2)n1 + O: nitration of the aromatic ring with nitric acid; -30.0
- CC(=O)Oc1csc(-c2ccccc2)n1 + C ⇌ CC + O=COc1csc(-c2ccccc2)n1: exchange of groups with methane; 10.3